# Calculated heats of reaction (gas phase, 298.15 K, from a machine-learned potential, ±0.03 eV)

reaction                                                 type                                                          reaction enthalpy (eV)  ΔG (eV)
CC(=O)OCC(Cl)N(C)C = CC(=O)OC=CN(C)C + Cl                reverse of the addition of hydrogen chloride to the C=C bond  0.786                   0.301
CC(=O)OCC[N+](=O)[O-] = CC(=O)OC=C[N+](=O)[O-] + [H][H]  reverse of the hydrogenation of the C=C bond                  1.377                   0.996
CC(C)(C)C(Br)C(Br)B(O)O = CC(C)(C)C=CB(O)O + BrBr        reverse of the addition of bromine to the C=C bond            1.108                   0.579